Effects of one substituent, computed (gas phase, 298.15 K, ±0.02 eV):

Bond dissociation enthalpy

substituent: molecule | product | bond dissociation enthalpy (eV)
ethynyl: C#CC(C)CC(N)=O | C#CC(C)[CH]C(N)=O + [H] | 4.143
hydroxymethyl: CC(CO)CC(N)=O | CC([CH]C(N)=O)CO + [H] | 4.105
tert-butyl: CC(CC(N)=O)C(C)(C)C | CC([CH]C(N)=O)C(C)(C)C + [H] | 4.049
chloro: CC(Cl)CC(N)=O | CC(Cl)[CH]C(N)=O + [H] | 4.139
methylthio: CSC(C)CC(N)=O | CSC(C)[CH]C(N)=O + [H] | 4.017
methoxy: COC(C)CC(N)=O | COC(C)[CH]C(N)=O + [H] | 4.153
bromo: CC(Br)CC(N)=O | CC(Br)[CH]C(N)=O + [H] | 4.071
carboxy: CC(CC(N)=O)C(=O)O | CC([CH]C(N)=O)C(=O)O + [H] | 4.064
acetoxy: CC(=O)OC(C)CC(N)=O | CC(=O)OC(C)[CH]C(N)=O + [H] | 4.156
phosphono: CC(CC(N)=O)P(=O)(O)O | CC([CH]C(N)=O)P(=O)(O)O + [H] | 4.062
methoxycarbonyl: COC(=O)C(C)CC(N)=O | COC(=O)C(C)[CH]C(N)=O + [H] | 4.165
aminomethyl: CC(CN)CC(N)=O | CC([CH]C(N)=O)CN + [H] | 4.158
cyclopropyl: CC(CC(N)=O)C1CC1 | CC([CH]C(N)=O)C1CC1 + [H] | 4.125
acetamido: CC(=O)NC(C)CC(N)=O | CC(=O)NC(C)[CH]C(N)=O + [H] | 4.145
acetyl: CC(=O)C(C)CC(N)=O | CC(=O)C(C)[CH]C(N)=O + [H] | 4.171
formyl: CC(C=O)CC(N)=O | CC([CH]C(N)=O)C=O + [H] | 4.132
phenyl: CC(CC(N)=O)c1ccccc1 | CC([CH]C(N)=O)c1ccccc1 + [H] | 4.124
nitro: CC(CC(N)=O)[N+](=O)[O-] | CC([CH]C(N)=O)[N+](=O)[O-] + [H] | 4.189
trifluoromethyl: CC(CC(N)=O)C(F)(F)F | CC([CH]C(N)=O)C(F)(F)F + [H] | 4.155
isopropyl: CC(C)C(C)CC(N)=O | CC(C)C(C)[CH]C(N)=O + [H] | 4.079
ethyl: CCC(C)CC(N)=O | CCC(C)[CH]C(N)=O + [H] | 4.101
nitroamino: CC(CC(N)=O)N[N+](=O)[O-] | CC([CH]C(N)=O)N[N+](=O)[O-] + [H] | 4.175
benzyl: CC(CC(N)=O)Cc1ccccc1 | CC([CH]C(N)=O)Cc1ccccc1 + [H] | 4.113
dimethylamino: CC(CC(N)=O)N(C)C | CC([CH]C(N)=O)N(C)C + [H] | 4.126
methylsulfonyl: CC(CC(N)=O)S(C)(=O)=O | CC([CH]C(N)=O)S(C)(=O)=O + [H] | 4.165
amino: CC(N)CC(N)=O | CC(N)[CH]C(N)=O + [H] | 4.167
fluoro: CC(F)CC(N)=O | CC(F)[CH]C(N)=O + [H] | 4.186
dimethoxyphosphoryl: COP(=O)(OC)C(C)CC(N)=O | COP(=O)(OC)C(C)[CH]C(N)=O + [H] | 4.078
vinyl: C=CC(C)CC(N)=O | C=CC(C)[CH]C(N)=O + [H] | 4.127
mercapto: CC(S)CC(N)=O | CC(S)[CH]C(N)=O + [H] | 4.063
hydroxy: CC(O)CC(N)=O | CC(O)[CH]C(N)=O + [H] | 4.191
carbamoyl: CC(CC(N)=O)C(N)=O | CC([CH]C(N)=O)C(N)=O + [H] | 4.045
methyl: CC(C)CC(N)=O | CC(C)[CH]C(N)=O + [H] | 4.109
H: CCCC(N)=O | CC[CH]C(N)=O + [H] | 4.097
cyano: CC(C#N)CC(N)=O | CC(C#N)[CH]C(N)=O + [H] | 4.167

substituent: molecule | product | bond dissociation enthalpy (eV)
carboxy: O=C(O)CC(=O)CCl | [CH2]C(=O)O + O=[C]CCl | 3.422
cyclopropyl: O=C(CCl)CC1CC1 | O=[C]CCl + [CH2]C1CC1 | 3.512
methoxy: COCC(=O)CCl | [CH2]OC + O=[C]CCl | 3.409
benzyl: O=C(CCl)CCc1ccccc1 | O=[C]CCl + [CH2]Cc1ccccc1 | 3.684
aminomethyl: NCCC(=O)CCl | [CH2]CN + O=[C]CCl | 3.721
fluoro: O=C(CF)CCl | O=[C]CCl + [CH2]F | 3.551
H: CC(=O)CCl | [CH3] + O=[C]CCl | 3.676
methoxycarbonyl: COC(=O)CC(=O)CCl | [CH2]C(=O)OC + O=[C]CCl | 3.446
mercapto: O=C(CS)CCl | O=[C]CCl + [CH2]S | 3.336
formyl: O=CCC(=O)CCl | [CH2]C=O + O=[C]CCl | 3.290
hydroxy: O=C(CO)CCl | O=[C]CCl + [CH2]O | 3.557
ethynyl: C#CCC(=O)CCl | C#C[CH2] + O=[C]CCl | 3.094
methylsulfonyl: CS(=O)(=O)CC(=O)CCl | [CH2]S(C)(=O)=O + O=[C]CCl | 3.712
isopropyl: CC(C)CC(=O)CCl | [CH2]C(C)C + O=[C]CCl | 3.665
carbamoyl: NC(=O)CC(=O)CCl | [CH2]C(N)=O + O=[C]CCl | 3.475
chloro: O=C(CCl)CCl | O=[C]CCl + [CH2]Cl | 3.438
methyl: CCC(=O)CCl | [CH2]C + O=[C]CCl | 3.645
acetoxy: CC(=O)OCC(=O)CCl | [CH2]OC(C)=O + O=[C]CCl | 3.558
cyano: N#CCC(=O)CCl | [CH2]C#N + O=[C]CCl | 3.206
bromo: O=C(CCl)CBr | O=[C]CCl + [CH2]Br | 3.514
methylthio: CSCC(=O)CCl | [CH2]SC + O=[C]CCl | 3.326
acetamido: CC(=O)NCC(=O)CCl | [CH2]NC(C)=O + O=[C]CCl | 3.387
vinyl: C=CCC(=O)CCl | [CH2]C=C + O=[C]CCl | 2.983
dimethylamino: CN(C)CC(=O)CCl | [CH2]N(C)C + O=[C]CCl | 3.253
hydroxymethyl: O=C(CCl)CCO | O=[C]CCl + [CH2]CO | 3.737
tert-butyl: CC(C)(C)CC(=O)CCl | [CH2]C(C)(C)C + O=[C]CCl | 3.627
trifluoromethyl: O=C(CCl)CC(F)(F)F | O=[C]CCl + [CH2]C(F)(F)F | 3.590
acetyl: CC(=O)CC(=O)CCl | [CH2]C(C)=O + O=[C]CCl | 3.391
amino: NCC(=O)CCl | [CH2]N + O=[C]CCl | 3.323
ethyl: CCCC(=O)CCl | [CH2]CC + O=[C]CCl | 3.653
nitro: O=C(CCl)C[N+](=O)[O-] | O=[C]CCl + [CH2][N+](=O)[O-] | 3.442
phenyl: O=C(CCl)Cc1ccccc1 | O=[C]CCl + [CH2]c1ccccc1 | 3.129

Proton affinity

substituent: molecule | product | proton affinity (eV)
nitro: O=C(C[N+](=O)[O-])Oc1ccccc1 | O=[N+]([O-])CC(=[OH+])Oc1ccccc1 | 8.390
phenyl: O=C(Cc1ccccc1)Oc1ccccc1 | [OH+]=C(Cc1ccccc1)Oc1ccccc1 | 8.918
cyclopropyl: O=C(CC1CC1)Oc1ccccc1 | [OH+]=C(CC1CC1)Oc1ccccc1 | 8.894
difluoromethyl: O=C(CC(F)F)Oc1ccccc1 | [OH+]=C(CC(F)F)Oc1ccccc1 | 8.496
formyl: O=CCC(=O)Oc1ccccc1 | O=CCC(=[OH+])Oc1ccccc1 | 8.857
4-cyanophenyl: N#Cc1ccc(CC(=O)Oc2ccccc2)cc1 | N#Cc1ccc(CC(=[OH+])Oc2ccccc2)cc1 | 8.591
4-chlorophenyl: O=C(Cc1ccc(Cl)cc1)Oc1ccccc1 | [OH+]=C(Cc1ccc(Cl)cc1)Oc1ccccc1 | 8.800
silyl: O=C(C[SiH3])Oc1ccccc1 | [OH+]=C(C[SiH3])Oc1ccccc1 | 8.847
cyano: N#CCC(=O)Oc1ccccc1 | N#CCC(=[OH+])Oc1ccccc1 | 8.199
allyl: C=CCCC(=O)Oc1ccccc1 | C=CCCC(=[OH+])Oc1ccccc1 | 8.946
oxiranyl: O=C(CC1CO1)Oc1ccccc1 | [OH+]=C(CC1CO1)Oc1ccccc1 | 9.044
4-pyridyl: O=C(Cc1ccncc1)Oc1ccccc1 | [OH+]=C(Cc1ccncc1)Oc1ccccc1 | 8.669
dihydroxyboryl: O=C(CB(O)O)Oc1ccccc1 | OB(O)CC(=[OH+])Oc1ccccc1 | 8.920
amino: NCC(=O)Oc1ccccc1 | NCC(=[OH+])Oc1ccccc1 | 9.056
bromo: O=C(CBr)Oc1ccccc1 | [OH+]=C(CBr)Oc1ccccc1 | 8.521
methylthio: CSCC(=O)Oc1ccccc1 | CSCC(=[OH+])Oc1ccccc1 | 8.746
ethynyl: C#CCC(=O)Oc1ccccc1 | C#CCC(=[OH+])Oc1ccccc1 | 8.705
trifluoromethoxy: O=C(COC(F)(F)F)Oc1ccccc1 | [OH+]=C(COC(F)(F)F)Oc1ccccc1 | 8.411
2-furyl: O=C(Cc1ccco1)Oc1ccccc1 | [OH+]=C(Cc1ccco1)Oc1ccccc1 | 8.918
methyl: CCC(=O)Oc1ccccc1 | CCC(=[OH+])Oc1ccccc1 | 8.726
carboxy: O=C(O)CC(=O)Oc1ccccc1 | O=C(O)CC(=[OH+])Oc1ccccc1 | 8.943
vinyl: C=CCC(=O)Oc1ccccc1 | C=CCC(=[OH+])Oc1ccccc1 | 8.780
hydroxymethyl: O=C(CCO)Oc1ccccc1 | OCCC(=[OH+])Oc1ccccc1 | 9.016